# Computed conformers of O=C(S)CC(=O)CF (gas phase, atoms numbered as in the SMILES, hydrogens last, machine-learned potential, ±0.4 kJ/mol)

conformer	shape	relative energy (kJ/mol)
1	O1-C2-S3-H9 1°; O1-C2-C4-C5 8°; C2-C4-C5-O6 -115°; C4-C5-C7-F8 14°	0.00
2	O1-C2-S3-H9 -180°; O1-C2-C4-C5 -4°; C2-C4-C5-O6 114°; C4-C5-C7-F8 -15°	4.14
3	O1-C2-S3-H9 -3°; O1-C2-C4-C5 87°; C2-C4-C5-O6 2°; C4-C5-C7-F8 -3°	5.59
4	O1-C2-S3-H9 -3°; O1-C2-C4-C5 140°; C2-C4-C5-O6 116°; C4-C5-C7-F8 1°	6.69